# Conformers (computed, isolated molecules, atoms numbered as in the SMILES, hydrogens last, ±0.1 kcal/mol)

## CN(C)c1cccc(Br)c1N[C@H]1CC[C@@H]2CCCS[C@H]2C1

conformer	shape	relative energy (kcal/mol)
1	C1-N2-C4-C5 -116°; C8-C10-N11-C12 -128°; C10-N11-C12-C13 44°	0.00
2	C1-N2-C4-C5 -116°; C8-C10-N11-C12 -128°; C10-N11-C12-C13 46°	0.69
3	C1-N2-C4-C5 -98°; C8-C10-N11-C12 -50°; C10-N11-C12-C13 -165°	1.91
4	C1-N2-C4-C5 -41°; C8-C10-N11-C12 90°; C10-N11-C12-C13 -70°; N11 on C12 equatorial; C16 on C15 equatorial; S19 on C20 equatorial; C14 on C15 equatorial; C21 on C20 equatorial	2.53

## CN(C)c1cccc(Br)c1N[C@H]1CC[C@@H]2CCCS[C@@H]2C1

conformer	shape	relative energy (kcal/mol)
1	C1-N2-C4-C5 -116°; C8-C10-N11-C12 -129°; C10-N11-C12-C13 46°	0.00
2	C1-N2-C4-C5 16°; C8-C10-N11-C12 -135°; C10-N11-C12-C13 38°	3.44
3	C1-N2-C4-C5 97°; C8-C10-N11-C12 63°; C10-N11-C12-C13 92°	4.21
4	C1-N2-C4-C5 13°; C8-C10-N11-C12 -122°; C10-N11-C12-C13 61°	4.51
5	C1-N2-C4-C5 116°; C8-C10-N11-C12 128°; C10-N11-C12-C13 -164°	4.52

## CN(C)c1cccc(C(=O)N[C@]2(CO)C[C@H]3N[C@]34CCCC[C@H]24)c1

conformer	shape	relative energy (kcal/mol)
1	C1-N2-C4-C5 -18°; C7-C8-C9-O10 155°; C8-C9-N11-C12 177°; C9-N11-C12-C13 -62°; N11-C12-C13-O14 -56°; N17 on C18 equatorial; C16 on C18 axial; C12 on C23 equatorial	0.00
2	C1-N2-C4-C5 18°; C7-C8-C9-O10 -156°; C8-C9-N11-C12 169°; C9-N11-C12-C13 -59°; N11-C12-C13-O14 -57°; N17 on C18 equatorial; C16 on C18 axial; C12 on C23 equatorial	0.80
3	C1-N2-C4-C5 -164°; C7-C8-C9-O10 25°; C8-C9-N11-C12 176°; C9-N11-C12-C13 -60°; N11-C12-C13-O14 -55°; N17 on C18 equatorial; C16 on C18 axial; C12 on C23 equatorial	0.90
4	C1-N2-C4-C5 -17°; C7-C8-C9-O10 159°; C8-C9-N11-C12 -170°; C9-N11-C12-C13 69°; N11-C12-C13-O14 57°; N17 on C18 equatorial; C16 on C18 axial; C12 on C23 equatorial	1.53
5	C1-N2-C4-C5 17°; C7-C8-C9-O10 -149°; C8-C9-N11-C12 -166°; C9-N11-C12-C13 158°; N11-C12-C13-O14 -54°; N17 on C18 equatorial; C16 on C18 axial; C12 on C23 equatorial	2.47

## CN(C)c1cccc(C(=O)N[C@]2(CO)C[C@H]3N[C@]34CCCC[C@@H]24)c1

conformer	shape	relative energy (kcal/mol)
1	C1-N2-C4-C5 164°; C7-C8-C9-O10 -28°; C8-C9-N11-C12 -179°; C9-N11-C12-C13 177°; N11-C12-C13-O14 -173°; N17 on C18 axial; C16 on C18 equatorial; C12 on C23 equatorial; hydrogen bond O14-H···N17 1.75 Å	0.00
2	C1-N2-C4-C5 -19°; C7-C8-C9-O10 -23°; C8-C9-N11-C12 -173°; C9-N11-C12-C13 178°; N11-C12-C13-O14 -54°; N17 on C18 axial; C16 on C18 equatorial; C12 on C23 equatorial	2.11
3	C1-N2-C4-C5 17°; C7-C8-C9-O10 157°; C8-C9-N11-C12 175°; C9-N11-C12-C13 63°; N11-C12-C13-O14 -87°; N17 on C18 axial; C16 on C18 equatorial; C12 on C23 equatorial; hydrogen bond O14-H···O10 1.80 Å	2.98
4	C1-N2-C4-C5 164°; C7-C8-C9-O10 28°; C8-C9-N11-C12 176°; C9-N11-C12-C13 60°; N11-C12-C13-O14 -84°; N17 on C18 axial; C16 on C18 equatorial; C12 on C23 equatorial; hydrogen bond O14-H···O10 1.81 Å	3.07
5	C1-N2-C4-C5 164°; C7-C8-C9-O10 -28°; C8-C9-N11-C12 -171°; C9-N11-C12-C13 -61°; N11-C12-C13-O14 81°; N17 on C18 axial; C16 on C18 equatorial; C12 on C23 equatorial; hydrogen bond O14-H···O10 1.78 Å	5.66